**Reaction enthalpies from bond strengths (calculated, isolated molecules, 298.15 K, bond dissociation enthalpies in kJ/mol, ±2 kJ/mol)**

CN(C)c1cnccc1F + C → Cc1ccncc1N(C)C + F; broken C-F in CN(C)c1cnccc1F 506.2, C-H in C 438.0; formed C-C in Cc1ccncc1N(C)C 422.0, F-H in F 570.3; ΔH 944.2 - 992.3 = -48.1 kJ/mol

CC(=O)Oc1ccc2ccc(Cl)nc2c1 + ClCl → Cl + O=C(CCl)Oc1ccc2ccc(Cl)nc2c1; broken H-C in CC(=O)Oc1ccc2ccc(Cl)nc2c1 412.3, Cl-Cl in ClCl 242.0; formed H-Cl in Cl 431.1, C-Cl in O=C(CCl)Oc1ccc2ccc(Cl)nc2c1 317.2; ΔH 654.3 - 748.3 = -94.0 kJ/mol